Proton affinities (calculated, gas phase, 298.15 K, ±2 kJ/mol)

**O=Cc1c[nH]cc1NO**

ion formed: atom, proton affinity (kJ/mol)
O=Cc1c[nH]cc1[NH2+]O: N, 904
ONc1c[nH]cc1C=[OH+]: O, 901

**O=C1OC(Cl)CC1C1CC1**

[OH+]=C1OC(Cl)CC1C1CC1: O, 828